Tautomeric equilibria (computed, gas phase, 298.15 K, ±0.3 to 0.9 kcal/mol)

{"tautomer_a": "CN(C)CC(N)=O", "tautomer_b": "CN(C)CC(=N)O", "delta_h_a_to_b_kcal_per_mol": 12.3, "delta_g_a_to_b_kcal_per_mol": 12.7, "b_at_equilibrium": "<1"}
{"tautomer_a": "CN(C)C=C(N)O", "tautomer_b": "CN(C)CC(=N)O", "delta_h_a_to_b_kcal_per_mol": -12.1, "delta_g_a_to_b_kcal_per_mol": -11.6, "b_at_equilibrium": ">99"}
{"tautomer_a": "CCOC=C(O)c1cnc(C#N)nc1OC(CC)CO", "tautomer_b": "CCOCC(=O)c1cnc(C#N)nc1OC(CC)CO", "delta_h_a_to_b_kcal_per_mol": -5.2, "delta_g_a_to_b_kcal_per_mol": -4.0, "b_at_equilibrium": ">99"}
{"tautomer_a": "CC=C1C=C(C#N)N=N1", "tautomer_b": "C=Cc1cc(C#N)[nH]n1", "delta_h_a_to_b_kcal_per_mol": -20.1, "delta_g_a_to_b_kcal_per_mol": -20.0, "b_at_equilibrium": ">99"}
{"tautomer_a": "C=Cc1cc(C#N)n[nH]1", "tautomer_b": "C=Cc1cc(C#N)[nH]n1", "delta_h_a_to_b_kcal_per_mol": 0.4, "delta_g_a_to_b_kcal_per_mol": 0.4, "b_at_equilibrium": 33}
{"tautomer_a": "NC(=S)N=c1cc[nH]cc1", "tautomer_b": "NC(=S)Nc1ccncc1", "delta_h_a_to_b_kcal_per_mol": -10.4, "delta_g_a_to_b_kcal_per_mol": -10.3, "b_at_equilibrium": ">99"}
{"tautomer_a": "N=C(S)Nc1ccncc1", "tautomer_b": "NC(=S)Nc1ccncc1", "delta_h_a_to_b_kcal_per_mol": -10.2, "delta_g_a_to_b_kcal_per_mol": -9.7, "b_at_equilibrium": ">99"}
{"tautomer_a": "NC(S)=Nc1ccncc1", "tautomer_b": "NC(=S)Nc1ccncc1", "delta_h_a_to_b_kcal_per_mol": -7.0, "delta_g_a_to_b_kcal_per_mol": -6.6, "b_at_equilibrium": ">99"}
{"tautomer_a": "N=C(S)N=c1cc[nH]cc1", "tautomer_b": "NC(=S)Nc1ccncc1", "delta_h_a_to_b_kcal_per_mol": -21.8, "delta_g_a_to_b_kcal_per_mol": -21.5, "b_at_equilibrium": ">99"}